Computed reaction thermochemistry (gas phase, 298.15 K, from a machine-learned potential, ±2 kJ/mol):

{"reaction": "C=NC(=O)CB(O)O + [H][H] = CNC(=O)CB(O)O", "type": "hydrogenation of the C=N bond", "heat_of_reaction_kj_per_mol": -162}
{"reaction": "CSC1=CCC1 + ClCl = ClCSC1=CCC1 + Cl", "type": "chlorination of a saturated carbon", "heat_of_reaction_kj_per_mol": -107}